## Tautomers, calculated (isolated molecules, 298.15 K, machine-learned potential, ±0.4 kcal/mol)

| tautomer A | tautomer B | ΔH (A to B) (kcal/mol) | ΔG (A to B) (kcal/mol) | B at equilibrium (%) |
| --- | --- | --- | --- | --- |
| OCCSCC=C(O)O | O=C(O)CCSCCO | -22.7 | -23.3 | >99 |
| C=CC=COC(=C)O | C=CC=COC(C)=O | -26.0 | -26.4 | >99 |
| N=C(S)CF | NC(=S)CF | -11.3 | -11.0 | >99 |
| NC(S)=CF | NC(=S)CF | -18.9 | -18.7 | >99 |
| [O-][N+](O)=CPCl | O=[N+]([O-])CPCl | -10.4 | -10.1 | >99 |
| OC=COCCO | O=CCOCCO | -4.8 | -4.2 | >99 |
| COc1c[nH]c(=O)[nH]1 | COc1c[nH]c(O)n1 | 6.8 | 6.9 | <1 |
| COc1cnc(O)[nH]1 | COc1c[nH]c(O)n1 | -2.3 | -2.6 | 99 |
| OC(O)=C1COCO1 | O=C(O)C1COCO1 | -25.6 | -24.4 | >99 |
| C=C(O)OCC=CF | CC(=O)OCC=CF | -26.4 | -26.8 | >99 |